Calculated positions (Å) and forces (kJ/mol/Å, ±0.9), one bond to hydrogen stretched or pressed. Atoms in the order of the SMILES, hydrogens last

molecule	bond	relaxed length (Å)	length (Å)	force on H, away from its neighbour (kJ/mol/Å)	energy above the relaxed shape (kJ/mol)
CC(=O)CC[C@H](C=O)CN	N10–H23	1.011	1.214	-459.1	57.6
CC(C)(C)CC(=O)SCCN	C9–H23	1.089	1.003	356.1	14.2
N[C@H]1CCC[C@@H]1OS(=O)(=O)O	N1–H12	1.015	0.892	759.8	40.5
CC(=O)O[C@H]1C=C([C@@H]2CO2)C1	C11–H21	1.087	1.001	361.2	14.4
C[Si](C)(C)/C=C/[C@H](O)C=O	C4–H17	1.090	1.417	-430.3	95.2
CC(C)(C)/C=C\C1CCC1	C8–H24	1.089	1.416	-426.1	94.8

## CC(=O)CC[C@H](C=O)CN

atom	x (Å)	y (Å)	z (Å)	Fx (kJ/mol/Å)	Fy (kJ/mol/Å)	Fz (kJ/mol/Å)
C1	-1.620	-1.251	-2.146	-0.9	0.3	-2.2
C2	-0.640	-1.327	-1.007	6.1	-1.6	0.1
O3	0.466	-1.809	-1.153	-4.6	2.1	0.6
C4	-1.127	-0.798	0.323	-0.5	-1.7	-0.5
C5	-0.039	-0.537	1.358	1.8	-1.8	0.2
C6	0.639	0.825	1.243	4.2	-7.8	2.3
C7	-0.297	1.964	1.560	-2.3	0.5	-0.4
O8	-1.445	1.844	1.917	3.0	0.3	-0.6
C9	1.345	1.096	-0.085	1.3	15.2	-23.8
N10	2.499	0.222	-0.235	262.5	140.6	-293.3
H11	-1.245	-1.799	-3.005	-0.2	0.1	1.7
H12	-2.590	-1.642	-1.840	0.1	0.1	-0.1
H13	-1.770	-0.204	-2.416	0.1	-1.2	0.1
H14	-1.816	-1.562	0.697	0.6	1.3	-0.4
H15	-1.747	0.084	0.155	-0.6	0.3	0.3
H16	-0.482	-0.606	2.350	-0.8	-0.1	0.7
H17	0.718	-1.318	1.285	-1.4	0.8	0.6
H18	1.426	0.885	2.005	-0.3	0.0	1.3
H19	0.149	2.971	1.458	0.6	1.1	-0.2
H20	0.621	1.016	-0.908	-1.0	1.3	0.6
H21	1.700	2.129	-0.082	-1.7	-1.5	1.1
H22	2.184	-0.713	-0.465	7.2	1.2	-26.2
H23	3.182	0.594	-1.167	-273.3	-149.0	338.2

## CC(C)(C)CC(=O)SCCN

atom	x (Å)	y (Å)	z (Å)	Fx (kJ/mol/Å)	Fy (kJ/mol/Å)	Fz (kJ/mol/Å)
C1	1.317	-0.864	2.054	-1.6	1.2	3.4
C2	0.593	0.440	1.730	0.3	0.5	0.3
C3	-0.896	0.168	1.531	-1.6	0.3	-1.5
C4	0.777	1.420	2.887	1.2	-0.8	3.8
C5	1.195	1.105	0.472	0.8	-2.3	0.5
C6	0.967	0.321	-0.797	-0.1	-1.4	-0.3
O7	1.519	-0.722	-1.059	-1.6	1.7	-1.1
S8	-0.220	1.078	-1.883	-2.1	3.2	2.3
C9	-0.291	-0.195	-3.163	-318.8	95.6	62.4
C10	-1.157	-1.386	-2.760	-6.2	4.3	0.6
N11	-2.556	-1.095	-2.493	-1.4	-2.0	-0.2
H12	0.893	-1.304	2.959	1.3	0.9	-2.1
H13	2.378	-0.685	2.229	1.0	0.1	0.2
H14	1.228	-1.583	1.243	-0.2	-1.6	-1.6
H15	-1.332	-0.210	2.457	0.3	-0.2	0.0
H16	-1.431	1.076	1.247	0.2	-0.5	1.1
H17	-1.065	-0.580	0.755	0.1	-0.1	-0.1
H18	1.832	1.652	3.039	-1.8	-0.3	-0.6
H19	0.245	2.354	2.700	-0.1	0.1	-0.5
H20	0.389	0.990	3.812	0.9	0.8	-2.2
H21	2.274	1.203	0.602	0.0	0.3	-0.4
H22	0.770	2.103	0.357	-0.5	1.4	-0.3
H23	0.652	-0.481	-3.350	335.1	-101.3	-65.3
H24	-0.694	0.301	-4.046	-5.7	0.8	1.8
H25	-1.108	-2.125	-3.562	-0.3	-0.8	-0.7
H26	-0.723	-1.852	-1.877	-0.1	0.0	0.4
H27	-3.000	-0.699	-3.312	0.4	0.1	1.2
H28	-2.633	-0.407	-1.755	0.6	-0.2	-0.8

## N[C@H]1CCC[C@@H]1OS(=O)(=O)O

atom	x (Å)	y (Å)	z (Å)	Fx (kJ/mol/Å)	Fy (kJ/mol/Å)	Fz (kJ/mol/Å)
N1	1.081	0.422	1.501	281.1	519.5	-437.1
C2	0.828	0.093	0.095	4.6	13.1	-9.0
C3	1.394	-1.230	-0.416	1.5	0.4	1.0
C4	0.608	-1.512	-1.712	1.0	-1.2	-2.3
C5	-0.664	-0.637	-1.629	1.4	2.3	-1.5
C6	-0.655	-0.069	-0.220	-2.8	-0.4	4.7
O7	-1.406	1.154	-0.206	-0.3	-0.2	-0.8
S8	-1.834	1.754	1.202	-0.7	4.8	-2.4
O9	-2.077	0.660	2.080	0.0	-2.2	1.8
O10	-2.823	2.717	0.923	1.8	-2.1	0.8
O11	-0.555	2.498	1.651	-0.3	0.3	0.2
H12	0.762	-0.222	2.030	-279.9	-542.4	452.7
H13	2.075	0.492	1.677	-3.0	11.3	-7.7
H14	1.206	0.923	-0.508	-1.8	-2.7	-1.1
H15	1.196	-2.003	0.329	-0.6	-1.9	0.4
H16	2.472	-1.190	-0.567	0.0	-0.1	0.4
H17	1.195	-1.246	-2.589	-0.9	-0.3	1.9
H18	0.367	-2.569	-1.800	0.2	1.5	0.7
H19	-0.612	0.197	-2.328	-0.1	-1.4	1.1
H20	-1.579	-1.185	-1.836	-0.9	-0.8	-0.3
H21	-1.109	-0.757	0.497	0.1	0.6	-1.5
H22	0.170	1.798	1.756	-0.3	2.0	-1.6

## CC(=O)O[C@H]1C=C([C@@H]2CO2)C1

atom	x (Å)	y (Å)	z (Å)	Fx (kJ/mol/Å)	Fy (kJ/mol/Å)	Fz (kJ/mol/Å)
C1	1.455	1.698	3.285	-2.4	-2.3	3.3
C2	0.423	0.852	2.603	0.7	-0.3	-2.3
O3	-0.711	0.693	2.974	-0.8	-0.5	1.1
O4	0.924	0.275	1.494	0.8	0.1	-1.3
C5	-0.007	-0.546	0.778	-5.8	-1.0	-0.2
C6	-1.094	0.164	0.013	1.9	0.0	0.4
C7	-0.641	-0.272	-1.174	-7.3	-1.3	-0.6
C8	-1.123	-0.159	-2.551	2.0	-2.2	1.9
C9	-0.856	-1.223	-3.526	-2.0	-0.5	-0.2
O10	-0.107	-0.013	-3.555	1.1	-0.1	-0.6
C11	0.565	-0.987	-0.594	-299.6	-147.6	74.3
H12	2.295	1.076	3.587	0.8	-0.3	0.0
H13	1.831	2.447	2.593	1.0	2.1	-1.9
H14	1.012	2.174	4.152	0.9	0.3	-0.5
H15	-0.343	-1.350	1.429	-1.2	-0.8	0.9
H16	-1.939	0.750	0.337	-1.2	1.4	0.3
H17	-1.992	0.469	-2.705	-1.2	0.7	-0.3
H18	-0.299	-2.097	-3.211	-0.3	0.5	0.0
H19	-1.542	-1.363	-4.351	1.1	0.8	0.5
H20	0.622	-2.063	-0.753	-5.7	-3.9	1.8
H21	1.446	-0.562	-0.806	317.3	154.9	-76.3

## C[Si](C)(C)/C=C/[C@H](O)C=O

atom	x (Å)	y (Å)	z (Å)	Fx (kJ/mol/Å)	Fy (kJ/mol/Å)	Fz (kJ/mol/Å)
C1	-2.096	-1.120	0.042	0.5	1.5	-0.3
Si2	-1.258	0.431	0.652	-21.7	-12.0	17.4
C3	-1.039	0.361	2.506	-2.4	-0.4	-0.8
C4	-2.267	1.937	0.202	-313.0	-16.4	157.9
C5	0.419	0.575	-0.153	0.3	2.9	-4.3
C6	0.964	-0.368	-0.932	-3.8	2.1	2.0
C7	2.340	-0.283	-1.536	0.3	-0.7	0.1
O8	2.379	-0.837	-2.820	0.8	-1.2	0.0
C9	3.314	-1.005	-0.627	3.3	-0.8	0.8
O10	3.980	-1.932	-1.019	-1.4	0.3	-0.7
H11	-1.528	-2.014	0.303	0.6	-0.5	0.2
H12	-2.219	-1.103	-1.041	-0.3	-0.6	-1.0
H13	-3.087	-1.216	0.488	1.3	1.3	0.2
H14	-0.468	-0.519	2.802	1.6	-0.4	-0.2
H15	-2.008	0.316	3.008	1.8	0.8	-2.1
H16	-0.514	1.242	2.877	0.8	1.2	0.7
H17	-3.541	1.898	0.822	386.3	14.1	-189.1
H18	-1.769	2.853	0.524	-25.4	3.9	13.3
H19	-2.418	2.001	-0.875	-28.2	1.3	5.6
H20	1.006	1.480	0.005	1.1	0.9	0.2
H21	0.442	-1.294	-1.152	-0.5	0.7	-0.3
H22	2.652	0.769	-1.557	0.2	0.5	0.6
H23	3.045	-1.538	-2.791	-0.8	1.4	-0.4
H24	3.374	-0.642	0.410	-1.1	0.2	0.2

## CC(C)(C)/C=C\C1CCC1

atom	x (Å)	y (Å)	z (Å)	Fx (kJ/mol/Å)	Fy (kJ/mol/Å)	Fz (kJ/mol/Å)
C1	-0.437	-1.217	-1.720	-0.3	0.9	-2.1
C2	-0.675	0.295	-1.652	-1.5	-2.4	0.6
C3	-1.664	0.671	-2.758	1.0	-1.0	-2.2
C4	0.633	1.050	-1.905	0.9	-0.1	-0.3
C5	-1.289	0.689	-0.321	0.4	-0.6	-0.1
C6	-0.807	0.512	0.916	-2.8	0.0	2.1
C7	0.470	-0.115	1.350	-0.3	-16.2	-21.9
C8	0.401	-1.336	2.304	31.4	-310.3	-151.4
C9	1.647	-0.787	3.028	11.8	-20.2	-3.7
C10	1.304	0.600	2.443	-14.3	-10.0	7.5
H11	0.257	-1.556	-0.953	0.1	-1.1	0.8
H12	-1.375	-1.756	-1.584	1.1	-0.3	0.9
H13	-0.026	-1.489	-2.694	-0.7	0.8	1.0
H14	-1.846	1.746	-2.766	-0.6	-0.1	0.1
H15	-1.271	0.385	-3.735	-0.7	1.0	1.5
H16	-2.619	0.164	-2.613	0.8	0.3	-0.1
H17	1.394	0.812	-1.163	-1.1	0.0	-0.9
H18	1.027	0.793	-2.890	0.3	0.1	0.8
H19	0.463	2.126	-1.877	0.4	1.0	0.3
H20	-2.258	1.173	-0.391	1.0	-0.1	0.5
H21	-1.429	0.861	1.737	0.4	0.3	-0.4
H22	1.117	-0.357	0.509	-0.8	2.4	2.1
H23	-0.484	-1.270	2.939	-1.1	-28.1	-11.3
H24	0.459	-2.626	1.724	-24.8	386.3	178.3
H25	2.563	-1.182	2.593	-1.3	2.4	1.2
H26	1.695	-0.888	4.110	-2.1	-2.5	-0.1
H27	2.116	1.248	2.121	0.6	-3.1	-2.1
H28	0.647	1.155	3.114	1.8	0.4	-1.2